Distorted molecules, calculated positions (pm) and forces (nN, ±0.014). Atoms in the order of the SMILES, hydrogens last

CC[C@@H]1COC(=O)[C@@H]1C(C)=O:

Energy above the relaxed shape: 522 zJ

23
positions, forces
C 146.2 167.0 115.6 0.202 -3.428 2.572
C 174.1 34.1 33.9 -9.845 8.875 -4.430
C 74.3 -76.1 44.6 -0.823 2.298 5.387
C 97.7 -194.6 -42.0 -6.410 5.894 -3.548
O -33.9 -260.7 -50.8 5.840 -2.537 -1.383
C -120.1 -181.9 -5.3 -15.129 1.479 -0.676
O -246.4 -206.2 -10.1 6.500 0.093 0.720
C -79.4 -46.2 28.3 6.824 2.227 -2.770
C -104.2 51.6 -94.4 2.840 -3.342 -5.259
C -236.5 111.6 -84.3 0.020 6.100 -7.974
O -30.2 59.0 -198.5 -3.443 -0.456 6.657
H 51.8 204.7 78.6 -0.545 0.386 0.707
H 220.5 248.0 105.4 -0.176 -1.211 -0.267
H 142.9 134.4 226.9 -0.511 1.594 -2.591
H 187.5 77.9 -66.4 -1.401 -0.899 -0.632
H 263.1 9.1 44.7 12.695 -4.868 3.260
H 86.0 -99.0 156.4 -0.626 -0.882 -2.088
H 162.1 -253.1 -2.7 6.587 -7.126 3.924
H 131.9 -158.2 -137.3 -0.509 -0.449 -1.178
H -122.4 -4.7 115.0 -1.122 0.306 1.392
H -229.6 191.7 -17.8 -0.342 1.833 2.610
H -270.1 171.6 -188.5 1.992 -2.755 3.939
H -315.7 49.7 -66.6 -2.618 -3.137 1.628

C=C[C@@H](CC#N)O/C=C\OC:

Energy above the relaxed shape: 58 zJ

22
positions, forces
C 292.7 -99.8 -137.1 1.222 0.917 -3.340
C 171.9 -49.2 -163.5 0.657 -0.443 0.106
C 64.3 -34.8 -60.1 0.352 -0.582 -1.622
C -61.6 -111.3 -104.7 -0.483 1.316 -0.713
C -125.8 -50.0 -223.4 -1.502 2.833 -3.754
N -170.9 6.8 -318.1 2.140 -2.928 4.646
O 110.1 -88.1 61.2 0.503 -0.511 0.047
C 50.4 -49.9 176.1 -2.073 1.684 -1.018
C -55.7 31.0 197.2 0.549 -0.361 -0.896
O -131.3 91.1 97.6 -0.302 0.826 1.837
C -204.2 207.2 149.4 -1.782 -5.469 -0.273
H 371.8 -102.5 -217.7 -1.810 -0.144 1.562
H 322.7 -132.2 -41.1 0.121 -0.357 1.308
H 144.4 -18.1 -264.6 0.188 -0.009 0.539
H 42.4 69.5 -48.9 -0.479 0.878 0.153
H -131.4 -106.2 -22.7 -0.589 -0.419 0.241
H -35.3 -212.4 -129.7 0.132 -0.805 0.146
H 97.8 -93.3 258.8 0.727 -0.771 1.631
H -87.4 46.6 299.5 -0.041 0.055 -0.081
H -267.6 236.0 69.2 -0.668 0.771 -0.814
H -137.9 278.5 179.2 2.868 3.419 0.952
H -265.0 176.7 236.5 0.269 0.099 -0.652

CC(=O)N[C@@H](O)/C=C\Cc1ccccc1:

Energy above the relaxed shape: 467 zJ

30
positions, forces
C -33.2 242.6 -185.7 0.018 -0.059 0.039
C -58.9 237.4 -37.5 0.018 -0.011 0.005
O -151.3 296.9 16.3 0.004 0.012 0.003
N 27.0 160.2 34.8 -0.068 0.063 -0.017
C -2.9 136.8 175.1 0.043 -0.008 0.074
O -128.8 76.1 193.2 -0.042 0.044 -0.035
C 105.7 52.6 235.7 -0.010 -0.005 -0.010
C 113.0 -80.8 235.5 -0.011 0.020 0.007
C 14.3 -177.3 174.3 0.074 -0.023 0.013
C 5.9 -166.7 23.7 -0.021 -0.007 0.102
C -117.3 -152.4 -39.8 -1.741 -0.001 1.940
C -125.3 -141.3 -178.3 -8.754 -0.033 8.472
C -7.9 -146.4 -223.2 -1.183 2.056 -24.593
C 114.0 -157.9 -193.1 9.439 -1.285 7.196
C 121.4 -169.7 -54.7 1.966 -0.297 1.745
H 73.1 252.7 -207.1 -0.003 -0.001 -0.009
H -68.1 149.7 -230.8 0.001 0.018 -0.030
H -88.1 326.0 -227.9 -0.017 0.020 -0.026
H 81.1 90.7 -14.0 0.033 -0.025 0.002
H -3.9 234.9 223.0 0.006 -0.030 -0.025
H -191.9 140.8 159.0 0.019 -0.037 0.025
H 186.4 108.3 281.5 0.004 0.005 0.003
H 199.8 -124.5 283.6 -0.004 0.005 0.001
H 44.2 -278.8 200.8 -0.016 0.000 0.014
H -84.5 -160.1 216.1 -0.020 -0.001 -0.002
H -207.2 -147.7 20.2 0.010 -0.031 0.327
H -221.8 -129.9 -225.6 0.708 -0.013 -0.607
H -15.7 -134.6 -363.0 0.316 -0.448 5.536
H 204.5 -160.5 -252.3 -0.804 0.101 -0.492
H 218.0 -180.4 -7.0 0.038 -0.029 0.341

CC#CC(O)(O)CC=O:

Energy above the relaxed shape: 39 zJ

17
positions, forces
C 36.8 -207.5 -279.0 -0.027 0.031 -0.046
C 11.8 -112.3 -171.3 -0.016 0.058 0.050
C -10.9 -33.1 -83.2 -0.092 -0.019 -0.147
C -33.8 64.6 24.5 1.217 -0.189 0.016
O -171.6 71.0 46.2 0.482 -0.183 0.370
O 18.5 191.1 -10.5 -0.077 0.085 -0.078
C 51.3 24.2 148.8 -9.279 -0.135 1.865
C 16.0 113.4 268.8 1.321 -0.224 -0.454
O -84.2 179.4 284.0 0.046 -0.455 -0.341
H -57.1 -243.1 -320.7 0.016 -0.004 0.005
H 92.8 -293.2 -242.4 0.022 -0.026 0.010
H 94.1 -160.6 -358.8 -0.005 -0.019 0.022
H -183.0 126.1 125.1 -0.004 0.034 0.011
H -29.6 220.6 -88.3 -0.018 0.040 -0.047
H 14.1 -77.2 179.0 0.939 0.978 -0.349
H 149.6 23.3 129.4 5.586 -0.017 -1.114
H 94.0 113.6 346.8 -0.110 0.046 0.226